Cross cut from table salt, Na29Cl29, computed

Root-mean-square spreads of the atoms along three axes (Å): as cut 3.9 × 3.8 × 3.3, relaxed 4.0 × 3.7 × 2.5

Energy released: 10.3 eV, ±2%

As cut (Å):
Na -11.01 -0.01 -0.02
Cl -11.01 2.72 0.02
Cl -8.25 0.02 -0.04
Na -8.25 -0.01 2.76
Na -8.26 2.74 0.02
Na -5.50 -0.02 -0.01
Cl -5.49 0.00 2.72
Cl -5.52 2.75 0.00
Na -2.73 -8.23 0.01
Cl -2.75 -5.49 -0.05
Na -2.73 -2.72 0.00
Na -2.74 -0.01 -8.24
Cl -2.76 0.00 -5.50
Na -2.77 0.02 -2.72
Cl -2.75 0.03 -0.00
Na -2.75 0.04 2.76
Cl -2.76 -0.01 5.49
Na -2.77 -0.01 8.21
Cl -2.76 2.75 -8.27
Na -2.73 2.78 -5.49
Cl -2.72 2.78 -2.78
Na -2.74 2.76 -0.01
Cl -2.72 2.73 2.76
Na -2.75 2.77 5.52
Cl -2.79 2.75 8.24
Cl -2.76 5.48 -0.04
Na -2.73 8.25 -0.01
Cl -0.02 -8.26 -0.00
Na 0.02 -5.49 0.00
Cl -0.02 -5.49 2.77
Cl 0.03 -2.71 0.04
Na -0.01 -2.77 2.77
Cl -0.01 -0.03 -8.23
Na 0.04 -0.00 -5.51
Cl -0.02 -0.01 -2.74
Na 0.02 -0.02 -0.01
Cl -0.00 -0.04 2.77
Na 0.03 0.00 5.49
Cl -0.02 0.00 8.23
Na -0.01 2.73 -8.23
Cl -0.02 2.75 -5.49
Na 0.01 2.73 -2.74
Cl -0.00 2.75 0.00
Na -0.01 2.75 2.74
Cl -0.01 2.78 5.50
Na 0.01 2.74 8.23
Na 0.02 5.53 0.00
Cl 0.01 5.53 2.75
Cl 0.00 8.23 0.01
Na -0.02 8.28 2.72
Cl 2.72 -0.01 -0.01
Na 2.75 0.01 2.74
Na 2.75 2.77 -0.01
Na 5.52 -0.02 -0.03
Cl 5.50 0.01 2.80
Cl 5.50 2.78 0.03
Cl 8.29 0.00 0.01
Na 8.27 2.72 -0.01

Relaxed (Å):
Na -9.75 1.85 -1.51
Cl -9.57 3.92 -0.16
Cl -8.06 0.32 -0.32
Na -7.56 -2.13 0.51
Na -7.71 2.69 1.08
Na -5.21 0.01 -0.02
Cl -5.92 -1.80 2.46
Cl -5.30 2.10 1.80
Na -3.54 -2.15 -2.76
Cl -5.56 -2.50 -1.08
Na -3.76 -2.91 1.13
Na -3.29 -0.31 -7.65
Cl -2.99 -1.21 -5.22
Na -1.05 -0.98 -0.67
Cl -2.68 -0.25 1.31
Na -4.37 0.10 3.36
Cl -2.35 0.42 5.06
Na -3.09 0.65 7.60
Cl -4.30 2.02 -6.98
Na -3.64 1.38 -4.49
Cl -3.30 0.53 -1.99
Na -2.81 2.46 0.82
Cl -1.54 3.86 2.65
Na -2.35 3.25 5.09
Cl -3.53 3.21 7.47
Cl -2.24 4.04 -1.25
Na -0.87 5.08 -3.18
Cl -2.00 -3.44 -1.00
Na -0.38 -4.09 0.96
Cl -1.88 -3.49 2.96
Cl 1.01 -1.87 0.90
Na -0.77 -1.03 3.06
Cl -0.81 0.45 -7.94
Na -0.48 -0.17 -5.39
Cl 0.38 -0.42 -2.93
Na 2.12 -0.27 -0.94
Cl 1.36 0.49 3.88
Na 0.24 0.78 6.27
Cl -0.76 0.67 8.71
Na -1.82 2.75 -7.30
Cl -1.20 2.82 -4.73
Na -0.91 1.88 -2.22
Cl 0.59 1.84 -0.03
Na 0.87 3.18 3.58
Cl 0.15 3.46 6.14
Na -1.09 3.25 8.43
Na -0.13 4.62 0.41
Cl 2.19 4.77 1.87
Cl 0.97 6.03 -1.67
Na 3.21 5.79 -0.39
Cl 4.29 0.28 0.46
Na 3.07 -1.13 2.55
Na 3.09 2.62 0.66
Na 6.52 -1.34 1.30
Cl 5.08 -2.61 2.96
Cl 4.83 3.85 -0.92
Cl 8.12 0.05 -0.11
Na 6.36 1.76 -0.63

Octopus cut from silicon carbide, C28H52Si25, heated, 1.5 ps at each temperature

{"temperature (K)": "300", "bonds left from before heating": "100%", "pieces": "1", "outcome": "holds its shape"}
{"temperature (K)": "700", "bonds left from before heating": "100%", "pieces": "1", "outcome": "holds its shape"}
{"temperature (K)": "1100", "bonds left from before heating": "100%", "pieces": "1", "outcome": "holds its shape"}
{"temperature (K)": "1600", "bonds left from before heating": "99%", "pieces": "1", "outcome": "holds its shape"}
{"temperature (K)": "2200", "bonds left from before heating": "98%", "pieces": "1", "outcome": "holds its shape"}